## Computed tautomeric equilibria (isolated molecules, 298.15 K, ±0.016 to 0.04 eV)

tautomer A                                  tautomer B                                         ΔH (A to B) (eV)  ΔG (A to B) (eV)
CC(C)CC(=O)c1cccc(N)c1                      CC(C)C=C(O)c1cccc(N)c1                             0.509             0.497
CC(=O)OCBC1CO1                              C=C(O)OCBC1CO1                                     1.098             1.126
CSCC(=O)CCN                                 CSC=C(O)CCN                                        0.367             0.395
CSCC(=O)CCN                                 CSCC(O)=CCN                                        0.350             0.373
O=C1C=CC=CC1c1ccccc1                        Oc1ccccc1-c1ccccc1                                 -0.987            -0.964
O=C1C=CC=CC1c1ccccc1                        O=C1CC=CC=C1c1ccccc1                               -0.151            -0.164
CC(C)(C)c1ccc(NS(=O)(=O)c2cc(O)ncn2)c(S)c1  CC(C)(C)c1ccc(NS(=O)(=O)c2cc(=O)nc[nH]2)c(S)c1     0.407             0.389
CC(C)(C)c1ccc(NS(=O)(=O)c2cc(O)ncn2)c(S)c1  CC(C)(C)c1ccc(NS(=O)(=O)c2cc(=O)[nH]cn2)c(S)c1     -0.010            -0.017
CC(C)(C)c1ccc(NS(=O)(=O)c2cc(O)ncn2)c(S)c1  CC(C)(C)C1=CC(=S)C(NS(=O)(=O)C2=NC=NC(=O)C2)C=C1   2.257             2.211
CC(C)(C)c1ccc(NS(=O)(=O)c2cc(O)ncn2)c(S)c1  CC(C)(C)C1=CC(=S)C(NS(=O)(=O)c2cc(=O)nc[nH]2)C=C1  1.529             1.499
CCC1CCC(=O)C(N)C1                           CCC1CCC(O)C(=N)C1                                  0.154             0.193
CCC1CCC(=O)C(N)C1                           CCC1CC=C(O)C(N)C1                                  0.359             0.395
CCC1CCC(=O)C(N)C1                           CCC1C=C(N)C(O)CC1                                  0.394             0.419
CCC1CCC(=O)C(N)C1                           CCC1CCC(O)=C(N)C1                                  0.242             0.263
CC(=O)CC(=O)N(C)CCN                         CC(=O)C=C(O)N(C)CCN                                0.110             0.106
CC(=O)CC(=O)N(C)CCN                         C=C(O)C=C(O)N(C)CCN                                1.258             1.266
CC(=O)CC(=O)N(C)CCN                         C=C(O)CC(=O)N(C)CCN                                0.489             0.488
CC(=O)CC(=O)N(C)CCN                         CC(O)=CC(=O)N(C)CCN                                -0.053            -0.049
NCC1COC(C(=O)OO)C1                          NCC1COC(=C(O)OO)C1                                 0.963             0.891
COC(=O)C(NC(=O)c1ccccc1)N(C)C               COC(O)=C(N=C(O)c1ccccc1)N(C)C                      1.202             1.217
COC(=O)C(NC(=O)c1ccccc1)N(C)C               COC(O)=C(NC(=O)c1ccccc1)N(C)C                      0.962             0.972
COC(=O)C(NC(=O)c1ccccc1)N(C)C               COC(=O)C(N=C(O)c1ccccc1)N(C)C                      0.471             0.511
CC(=O)Oc1ccccc1-c1ccccc1                    C=C(O)Oc1ccccc1-c1ccccc1                           1.080             1.099
CN=C(CC=O)CC(C)=O                           CN=C(C=CO)CC(C)=O                                  0.201             0.211
CN=C(CC=O)CC(C)=O                           CN=C(C=CO)C=C(C)O                                  0.138             0.173
CN=C(CC=O)CC(C)=O                           CNC(=CC(C)=O)CC=O                                  -0.307            -0.323
CN=C(CC=O)CC(C)=O                           CNC(C=CO)=CC(C)=O                                  -0.101            -0.071
CC(=O)NC1CCN(NC(C)=O)CC1                    C=C(O)NC1CCN(NC(C)=O)CC1                           1.126             1.145
CC(=O)NC1CCN(NC(C)=O)CC1                    C=C(O)NN1CCC(NC(C)=O)CC1                           0.898             0.917
CC(=O)NC1CCN(NC(C)=O)CC1                    CC(=O)NN1CCC(N=C(C)O)CC1                           0.603             0.620
CC(=O)NC1CCN(NC(C)=O)CC1                    C=C(O)NN1CCC(N=C(C)O)CC1                           1.705             1.774